Reaction thermochemistry, computed (gas phase, 298.15 K, ±0.9 kcal/mol)

| reaction | ΔH (kcal/mol) | Gibbs energy of reaction (kcal/mol) |
| --- | --- | --- |
| COC(=O)CCc1cccc(C(=O)O)c1 + O[N+](=O)[O-] -> COC(=O)CCc1cc(C(=O)O)cc([N+](=O)[O-])c1 + O | -29.4 | -27.8 |
| COC(=O)CCc1cccc(C(=O)O)c1 + O[N+](=O)[O-] -> COC(=O)CCc1cc(C(=O)O)ccc1[N+](=O)[O-] + O | -26.7 | -25.1 |
| COC(=O)CCc1cccc(C(=O)O)c1 -> COC(=O)CCc1ccccc1 + O=C=O | -3.5 | -14.6 |
| COC(=O)CCc1cccc(C(=O)O)c1 + ClCl -> COC(=O)CC(Cl)c1cccc(C(=O)O)c1 + Cl | -28.4 | -27.9 |